Computed proton affinities (isolated molecules, 298.15 K, ±2 kJ/mol)

N=C=NCC1CC1:

| ion formed | atom | proton affinity (kJ/mol) |
| --- | --- | --- |
| [NH2+]=C=NCC1CC1 | N | 889.7 |
| N=C=[NH+]CC1CC1 | N | 868.1 |

C=COCC=COC(C)=O:

| ion formed | atom | proton affinity (kJ/mol) |
| --- | --- | --- |
| C=COCC=COC(C)=[OH+] | O | 845.8 |
| C=C[OH+]CC=COC(C)=O | O | 844.8 |

N#CC1CCC(Cl)C1:

| ion formed | atom | proton affinity (kJ/mol) |
| --- | --- | --- |
| [NH+]#CC1CCC(Cl)C1 | N | 814.1 |

C=CC1CC(C(C)(C)C)OC1=O:

| ion formed | atom | proton affinity (kJ/mol) |
| --- | --- | --- |
| C=CC1CC(C(C)(C)C)OC1=[OH+] | O | 864.9 |
| C=CC1CC(C(C)(C)C)[OH+]C1=O | O | 785.5 |

N#Cc1cc(CN)n[nH]1:

| ion formed | atom | proton affinity (kJ/mol) |
| --- | --- | --- |
| N#Cc1cc(C[NH3+])n[nH]1 | N | 906.2 |
| N#Cc1cc(CN)[nH+][nH]1 | N | 882.7 |
| [NH+]#Cc1cc(CN)n[nH]1 | N | 791.0 |